# Electron affinities of radicals (computed, isolated molecules, 298.15 K, ±1.8 kJ/mol)

radical	anion	electron affinity (kJ/mol)
[NH]C(O)CC1CC1	[NH-]C(O)CC1CC1	138
[NH]C(O)CF	[NH-]C(O)CF	158
[NH]C(O)CCCl	[NH-]C(O)CCCl	164
[NH]C(O)CCCO	[NH-]C(O)CCCO	175
[NH]C(O)([SiH3])COc1ccccc1	[NH-]C(O)([SiH3])COc1ccccc1	178
[NH]C(O)COC(F)(F)F	[NH-]C(O)COC(F)(F)F	183
NC([O])CC1CC1	NC([O-])CC1CC1	210
NC([O])CF	NC([O-])CF	233
NC([O])CS	NC([O-])CS	243
NC([O])CCCl	NC([O-])CCCl	243
NC(O)C[S]	NC(O)C[S-]	248
NC([O])COC(F)(F)F	NC([O-])COC(F)(F)F	254
NC(O)([S])CF	NC(O)([S-])CF	272
NC([O])CCCO	NC([O-])CCCO	274
NC(O)CCC[O]	NC(O)CCC[O-]	278